Electron affinities of radicals, computed (isolated molecules, 298.15 K, from a machine-learned potential, ±2 kJ/mol)

{"radical": "CSC1=C[N]C(c2ccccc2)=N1", "anion": "CSc1c[n-]c(-c2ccccc2)n1", "electron_affinity_kj_per_mol": 245}
{"radical": "[CH2]C(=O)OC1CCCC1Cl", "anion": "[CH2-]C(=O)OC1CCCC1Cl", "electron_affinity_kj_per_mol": 199}